Reaction energies, computed (isolated molecules, 298.15 K, ±2 kJ/mol)

| reaction | type | reaction enthalpy (kJ/mol) |
| --- | --- | --- |
| [N-]=[N+]=NCCC(=O)O + CO -> COC(=O)CCN=[N+]=[N-] + O | esterification with methanol | -23 |
| [N-]=[N+]=NCCC(=O)O -> CCN=[N+]=[N-] + O=C=O | loss of carbon dioxide | -32 |
| [N-]=[N+]=NCCCO + [H][H] -> NCCCO + N#N | reduction of the azide with hydrogen | -326 |
| [N-]=[N+]=NCCCO -> [N-]=[N+]=NCCC=O + [H][H] | loss of hydrogen from the alcohol | 74 |
| [N-]=[N+]=NCCO + [H][H] -> NCCO + N#N | reduction of the azide with hydrogen | -324 |
| [N-]=[N+]=NCCO + ClCl -> [N-]=[N+]=NCC(O)Cl + Cl | chlorination of a saturated carbon | -139 |